Deprotonation enthalpies (computed, gas phase, 298.15 K, ±2 kJ/mol):

CN(CC1CC1)C(=O)CBr

{"ion_formed": "CN(CC1CC1)C(=O)[CH-]Br", "atom": "C", "deprotonation_enthalpy_kj_per_mol": 1529}

CN(CC1CC1)C(=O)CC#N

{"ion_formed": "CN(CC1CC1)C(=O)[CH-]C#N", "atom": "C", "deprotonation_enthalpy_kj_per_mol": 1447}

CN(CC1CC1)C(=O)CC(=O)O

{"ion_formed": "CN(CC1CC1)C(=O)CC(=O)[O-]", "atom": "O", "deprotonation_enthalpy_kj_per_mol": 1413}
{"ion_formed": "CN(CC1CC1)C(=O)[CH-]C(=O)O", "atom": "C", "deprotonation_enthalpy_kj_per_mol": 1423}

CN(CC1CC1)C(=O)CC=O

{"ion_formed": "CN(CC1CC1)C(=O)[CH-]C=O", "atom": "C", "deprotonation_enthalpy_kj_per_mol": 1437}

CN(CC1CC1)C(=O)CCO

{"ion_formed": "CN(CC1CC1)C(=O)[CH-]CO", "atom": "C", "deprotonation_enthalpy_kj_per_mol": 1536}
{"ion_formed": "CN(CC1CC1)C(=O)CC[O-]", "atom": "O", "deprotonation_enthalpy_kj_per_mol": 1543}

CN(CC1CC1)C(=O)CCc1ccccc1

{"ion_formed": "CN(CC1CC1)C(=O)[CH-]Cc1ccccc1", "atom": "C", "deprotonation_enthalpy_kj_per_mol": 1548}